Calculated acidities of CC(=O)COC(=O)c1cccc(C(F)(F)F)c1 (isolated molecules, 298.15 K, from a machine-learned potential, ±0.6 kcal/mol):

| ion formed | atom | deprotonation enthalpy (kcal/mol) |
| --- | --- | --- |
| CC(=O)[CH-]OC(=O)c1cccc(C(F)(F)F)c1 | C | 351.9 |
| [CH2-]C(=O)COC(=O)c1cccc(C(F)(F)F)c1 | C | 356.4 |